**Isomers, computed (isolated molecules, 298.15 K)**

C11H18N6OS2 (±1.3 kJ/mol):

isomer	enthalpy above the lowest of these (kJ/mol)
CC(=O)N[C@H]1SN[C@@H]2CCCC[C@@]21NCc1nnsn1	0.0
CC(=O)N[C@H]1SN[C@H]2CCCC[C@@]12NCc1nnsn1	3.3
CC(=O)N[C@H]1SN[C@H]2CCCC[C@]12NCc1nnsn1	12.9
CC(=O)N[C@H]1SN[C@@H]2CCCC[C@]21NCc1nnsn1	13.3

C8H17N (±0.8 kJ/mol):

isomer	enthalpy above the lowest of these (kJ/mol)
C[C@H]1CCC[C@@H]1N(C)C	0.0
C[C@H]1CCC[C@H]1N(C)C	1.0

C12H17N5OS (±3 kJ/mol):

isomer	enthalpy above the lowest of these (kJ/mol)
O=C(N[C@H]1CC[C@@H]2CNCS[C@H]2C1)c1ccnnn1	0.0
CS[C@H]1CCCN(C#N)[C@H](CC(=O)c2c[nH]nn2)C1	38.7

C14H19NO2 (±1.1 kJ/mol):

isomer	enthalpy above the lowest of these (kJ/mol)
CC(C)(C)[C@H]1CC[C@@H]1c1ccc([N+](=O)[O-])cc1	0.0
CC(C)(C)[C@H]1CC[C@H]1c1ccc([N+](=O)[O-])cc1	16.8